# Tautomeric equilibria (computed, gas phase, 298.15 K, from a machine-learned potential, ±0.02 eV)

{"tautomer_a": "CSC(CC=[N+]([O-])O)COC(C)=O", "tautomer_b": "CSC(CC[N+](=O)[O-])COC(C)=O", "delta_h_a_to_b_ev": -0.495, "delta_g_a_to_b_ev": -0.492, "b_at_equilibrium": ">99"}
{"tautomer_a": "C=C(O)OCC(CC=[N+]([O-])O)SC", "tautomer_b": "CSC(CC[N+](=O)[O-])COC(C)=O", "delta_h_a_to_b_ev": -1.628, "delta_g_a_to_b_ev": -1.688, "b_at_equilibrium": ">99"}
{"tautomer_a": "C=C(O)OCC(CC[N+](=O)[O-])SC", "tautomer_b": "CSC(CC[N+](=O)[O-])COC(C)=O", "delta_h_a_to_b_ev": -1.194, "delta_g_a_to_b_ev": -1.251, "b_at_equilibrium": ">99"}
{"tautomer_a": "CSCC(C#N)CC=CO", "tautomer_b": "CSCC(C#N)CCC=O", "delta_h_a_to_b_ev": -0.333, "delta_g_a_to_b_ev": -0.352, "b_at_equilibrium": ">99"}
{"tautomer_a": "CSCC(Cl)CC=C(O)O", "tautomer_b": "CSCC(Cl)CCC(=O)O", "delta_h_a_to_b_ev": -1.147, "delta_g_a_to_b_ev": -1.117, "b_at_equilibrium": ">99"}
{"tautomer_a": "C=C(O)OC(CCSC)COC(C)=O", "tautomer_b": "CSCCC(COC(C)=O)OC(C)=O", "delta_h_a_to_b_ev": -1.183, "delta_g_a_to_b_ev": -1.234, "b_at_equilibrium": ">99"}
{"tautomer_a": "C=C(O)OCC(CCSC)OC(=C)O", "tautomer_b": "CSCCC(COC(C)=O)OC(C)=O", "delta_h_a_to_b_ev": -2.290, "delta_g_a_to_b_ev": -2.348, "b_at_equilibrium": ">99"}
{"tautomer_a": "C=C(O)OCC(CCSC)OC(C)=O", "tautomer_b": "CSCCC(COC(C)=O)OC(C)=O", "delta_h_a_to_b_ev": -1.181, "delta_g_a_to_b_ev": -1.173, "b_at_equilibrium": ">99"}